Bond dissociation enthalpies, computed (gas phase, 298.15 K, machine-learned potential, ±0.5 kcal/mol)

CP(C)C1CC1c1ccc(Cl)cc1:

bond  radicals formed                                  bond dissociation enthalpy (kcal/mol)
C-P   methyl radical, [CH3] + C[P]C1CC1c1ccc(Cl)cc1    74.3
C-P   C[P]C + Clc1ccc(C2[CH]C2)cc1                     82.3
C-C   CP(C)C1[CH]C1 + Clc1cc[c]cc1                     112.7
C-Cl  CP(C)C1CC1c1cc[c]cc1 + chlorine atom, [Cl]       97.2
C-H   [CH2]P(C)C1CC1c1ccc(Cl)cc1 + hydrogen atom, [H]  97.7
C-H   CP(C)[C]1CC1c1ccc(Cl)cc1 + hydrogen atom, [H]    100.0
C-H   CP(C)C1[CH]C1c1ccc(Cl)cc1 + hydrogen atom, [H]   107.2
C-H   CP(C)C1C[C]1c1ccc(Cl)cc1 + hydrogen atom, [H]    96.2
C-H   CP(C)C1CC1c1[c]cc(Cl)cc1 + hydrogen atom, [H]    112.2
C-H   CP(C)C1CC1c1c[c]c(Cl)cc1 + hydrogen atom, [H]    114.2

CN=C[N+](=O)[O-]:

bond  radicals formed                            bond dissociation enthalpy (kcal/mol)
C-N   methyl radical, [CH3] + [N]=C[N+](=O)[O-]  81.3
C-H   [CH2]N=C[N+](=O)[O-] + hydrogen atom, [H]  87.5
C-H   CN=[C][N+](=O)[O-] + hydrogen atom, [H]    101.3
C-N   [CH]=NC + O=[N+][O-]                       56.2